## Bonds broken and formed, computed (isolated molecules, 298.15 K, bond dissociation enthalpies in kJ/mol, machine-learned potential, ±2 kJ/mol)

COC(=O)c1ccc(C(=O)O)nc1 + [H][H] -> C + O=C(O)c1ccc(C(=O)O)nc1; broken C-O in COC(=O)c1ccc(C(=O)O)nc1 376, H-H in [H][H] 435; formed C-H in C 438, O-H in O=C(O)c1ccc(C(=O)O)nc1 466; ΔH 811 - 904 = -93 kJ/mol

COC(=O)c1ccc(C(=O)OC)nc1 + O -> COC(=O)c1ccc(O)cn1 + COC=O; broken C-C in COC(=O)c1ccc(C(=O)OC)nc1 450, O-H in O 496; formed C-O in COC(=O)c1ccc(O)cn1 470, C-H in COC=O 416; ΔH 946 - 886 = 60 kJ/mol